Computed enthalpies of isomers (gas phase, 298.15 K):

C10H14F3N2O2P (±1.2 kJ/mol):

| isomer | enthalpy above the lowest of these (kJ/mol) |
| --- | --- |
| CP(C)c1c([C@H](O)C(F)(F)F)c[nH]c1C/C=N\O | 0.0 |
| CP(C)c1c([C@H](O)C(F)(F)F)c[nH]c1C/C=N/O | 5.0 |

C8H11N3S (±2 kJ/mol):

| isomer | enthalpy above the lowest of these (kJ/mol) |
| --- | --- |
| c1nc2c([nH]1)[C@H]1NCSCC[C@@H]21 | 97.3 |
| Cc1nncc(C[C@H]2CS2)c1N | 0.0 |
| c1nncc2c1CCCSCN2 | 11.2 |

C3H7ClN2O2S2 (±1.9 kJ/mol):

| isomer | enthalpy above the lowest of these (kJ/mol) |
| --- | --- |
| CS(=O)(=O)[C@]1(NN)S[C@H]1Cl | 192.7 |
| CS(=O)(=O)NC(=S)NCCl | 0.0 |

C8H12O4 (±0.9 kJ/mol):

| isomer | enthalpy above the lowest of these (kJ/mol) |
| --- | --- |
| CC[C@H]1C[C@@H](OC(C)=O)C(=O)O1 | 0.0 |
| CC[C@H]1C[C@H](OC(C)=O)C(=O)O1 | 2.8 |

C13H17BO3 (±3 kJ/mol):

| isomer | enthalpy above the lowest of these (kJ/mol) |
| --- | --- |
| CCc1cc(C#CCO)cc(CC)c1B(O)O | 89.5 |
| COc1ccc([C@H]2C=CCC[C@@H]2B(O)O)cc1 | 0.0 |

C7H11NOS (±1.9 kJ/mol):

| isomer | enthalpy above the lowest of these (kJ/mol) |
| --- | --- |
| CC(C)(C)c1cc(S)no1 | 52.4 |
| CSc1cocc1N(C)C | 70.5 |
| C=C[C@H](N)S/C=C/C(C)=O | 58.8 |
| CC(C)(C)c1cc(S)on1 | 63.5 |
| NCOCCc1cccs1 | 0.0 |
| CC#C/C(C[S@](C)=O)=N/C | 229.9 |
| C#CCCN(C)C(=O)CS | 102.7 |
| CC#CC/N=C(\CS)OC | 168.4 |

C10H5N5O3 (±1.2 kJ/mol):

| isomer | enthalpy above the lowest of these (kJ/mol) |
| --- | --- |
| N#C[C@H]1Oc2cncnc2[C@@H]1C(=O)c1ncno1 | 0.0 |
| N#C[C@H]1Oc2cncnc2[C@H]1C(=O)c1ncno1 | 9.2 |

C12H14O4S (±1.1 kJ/mol):

| isomer | enthalpy above the lowest of these (kJ/mol) |
| --- | --- |
| COC(=O)c1cccc(/C=C/CS(C)(=O)=O)c1 | 0.0 |
| COC(=O)c1cccc(/C=C\CS(C)(=O)=O)c1 | 8.1 |